## Enthalpies of isomers of C6H6F3NO (computed, isolated molecules, 298.15 K, from a machine-learned potential, ±0.2 kcal/mol)

isomer: relative enthalpy (kcal/mol)
NC(=O)/C=C/C=C/C(F)(F)F: 0.0
NC(=O)/C=C\C=C\C(F)(F)F: 1.6
NC(=O)/C=C/C=C\C(F)(F)F: 3.4
NC(=O)/C=C\C=C/C(F)(F)F: 3.7